A relaxed molecule: calculated positions (Å); atoms in the order of the SMILES, hydrogens last

# C#CC/N=C/C=C\c1ccc(N)cc1

{"atoms": ["C", "C", "C", "N", "C", "C", "C", "C", "C", "C", "C", "N", "C", "C", "H", "H", "H", "H", "H", "H", "H", "H", "H", "H", "H", "H"],
 "positions": [[-3.555, 2.627, -3.38], [-2.569, 1.936, -3.403], [-1.363, 1.107, -3.42], [-1.618, -0.192, -2.812], [-0.919, -0.469, -1.78], [-1.048, -1.763, -1.128], [-0.441, -2.124, 0.019], [0.36, -1.278, 0.91], [0.027, 0.048, 1.202], [0.809, 0.818, 2.051], [1.955, 0.282, 2.642], [2.779, 1.072, 3.44], [2.283, -1.051, 2.377], [1.49, -1.815, 1.538], [-4.429, 3.229, -3.363], [-1.069, 0.94, -4.457], [-0.549, 1.646, -2.923], [-0.181, 0.234, -1.383], [-1.649, -2.487, -1.662], [-0.54, -3.16, 0.324], [-0.877, 0.475, 0.789], [0.525, 1.84, 2.265], [3.338, 0.559, 4.101], [2.319, 1.855, 3.872], [3.163, -1.485, 2.834], [1.758, -2.846, 1.351]]}

Bonds of each atom but hydrogen, with their lengths:
C1: C2 1.204, H15 1.061
C2: C1 1.204, C3 1.464
C3: C2 1.464, N4 1.457, H16 1.091, H17 1.096
N4: C3 1.457, C5 1.277
C5: N4 1.277, C6 1.455, H18 1.094
C6: C5 1.455, C7 1.347, H19 1.082
C7: C6 1.347, C8 1.467, H20 1.084
C8: C7 1.467, C9 1.398, C14 1.400
C9: C8 1.398, C10 1.388, H21 1.082
C10: C9 1.388, C11 1.396, H22 1.082
C11: C10 1.396, N12 1.393, C13 1.398
N12: C11 1.393, H23 1.006, H24 1.006
C13: C11 1.398, C14 1.384, H25 1.082
C14: C8 1.400, C13 1.384, H26 1.082

Double bonds: N4=C5, C6=C7
Triple bond: C1#C2
Aromatic bonds: C8:C9, C8:C14, C9:C10, C10:C11, C11:C13, C13:C14

N4=C5 E: C3 and C6 on opposite sides
C6=C7 Z: C5 and C8 on the same side